Isomers (computed, isolated molecules, 298.15 K, from a machine-learned potential, ±0.013 eV)

C8H12N2

isomer: ΔH relative to the lowest isomer listed (eV)
CC(C)/N=C/C=C/CC#N: 1.194
N#CCC/N=C/C1CCC1: 1.629
CN(C)CC=C=CCC#N: 2.575
C=C[C@H](C#CC)N/C=C\N: 3.114
C=C/C=C/N(C)CCC#N: 1.673
CC(C)(C)/N=C/C=C\C#N: 1.149
CN(/C=C/C1CC1)CC#N: 2.231
NCCc1ccc(N)cc1: 0.000

C8H9F3N4O3S

CN(C)C(=O)c1nsc([C@H](/C=N\O)OC(F)(F)F)n1: 0.003
CN(C)C(=O)c1nsc([C@H](/C=N/O)OC(F)(F)F)n1: 0.000

C8H10F4O

F[C@H]1[C@H]2CC[C@H]2C[C@@H]1OC(F)(F)F: 0.000
F[C@H]1[C@@H]2CC[C@H]2C[C@@H]1OC(F)(F)F: 0.856
F[C@H]1[C@H]2CC[C@@H]2C[C@H]1OC(F)(F)F: 0.952
F[C@H]1[C@H]2CC[C@@H]2C[C@@H]1OC(F)(F)F: 0.848